Calculated bonds broken and formed (gas phase, 298.15 K, bond dissociation enthalpies in kJ/mol, ±2 kJ/mol)

CC(O)C(=O)OCBr + Cl (hydrogen chloride) -> ClCBr + CC(O)C(=O)O (lactic acid): ΔH 1.8 kJ/mol
  broken: C-O in CC(O)C(=O)OCBr 370.6, Cl-H in Cl (hydrogen chloride) 431.1
  formed: C-Cl in ClCBr 332.8, O-H in CC(O)C(=O)O (lactic acid) 467.1

CC(=CC(N)=O)C(=O)O + O (water) -> CC(=CC(=O)O)C(=O)O + N (ammonia): ΔH 7.2 kJ/mol
  broken: C-N in CC(=CC(N)=O)C(=O)O 368.8, O-H in O (water) 496.4
  formed: C-O in CC(=CC(=O)O)C(=O)O 409.4, N-H in N (ammonia) 448.6

CC#CCC(=O)OOC + C (methane) -> CCC(=O)OOC + C#CC (propyne): ΔH 10.9 kJ/mol
  broken: C-C in CC#CCC(=O)OOC 494.8, C-H in C (methane) 438.0
  formed: C-C in CCC(=O)OOC 363.8, C-H in C#CC (propyne) 558.1